# Isomers, computed (isolated molecules, 298.15 K)

## C9H13F3N2O6S (±0.013 eV)

isomer: relative enthalpy (eV)
- CO[C@]1([N+](=O)[O-])NC[C@@](CO)(C(F)(F)F)[C@@](S)(C(C)=O)O1: 0.002
- CO[C@]1([N+](=O)[O-])NC[C@](CO)(C(F)(F)F)[C@@](S)(C(C)=O)O1: 0.119
- CO[C@]1([N+](=O)[O-])NC[C@](CO)(C(F)(F)F)[C@](S)(C(C)=O)O1: 0.000

## C15H12N2 (±0.03 eV)

- N#CC/C=C/C=C/C=C/c1ccc(C#N)cc1: 1.257
- N#Cc1ccc(N2C[C@H]2c2ccccc2)cc1: 0.890
- N#Cc1ccc(CC(=N)c2ccccc2)cc1: 0.000
- N#Cc1ccc([C@H]2N[C@H]2c2ccccc2)cc1: 0.744
- N#Cc1ccc([C@H]2C[C@@H]2c2ccncc2)cc1: 0.665

## C10H15NOSi (±0.01 eV)

- CN(/C=C/[SiH3])COc1ccccc1: 0.000
- CN(/C=C\[SiH3])COc1ccccc1: 0.174

## C9H17NO (±0.009 eV)

- CO[C@H]1CC[C@H]2CCCN[C@H]21: 0.154
- CO[C@H]1CC[C@@H]2CCCN[C@H]21: 0.037
- CO[C@H]1CC[C@H]2CCCN[C@@H]21: 0.000
- CO[C@H]1CC[C@@H]2CCCN[C@@H]21: 0.057

## C6H10O2SSi (±0.009 eV)

- C=C[C@H]([SiH3])S/C=C\C(=O)O: 0.027
- C=C[C@H]([SiH3])S/C=C/C(=O)O: 0.000

## C13H24N2O2 (±0.012 eV)

- CN[C@H]1CC[C@@H]1CN(C(=O)OC)C1CCCC1: 0.015
- CN[C@H]1CC[C@H]1CN(C(=O)OC)C1CCCC1: 0.000

## C4H8N2O2 (±0.008 eV)

- CC(=O)C/C(N)=N/O: 0.000
- CC(=O)C/C(N)=N\O: 0.180

## C8H9NOS (±0.009 eV)

- O/C(=C\S)Cc1ccncc1: 0.000
- O/C(=C/S)Cc1ccncc1: 0.172